# Isomers (computed, gas phase, 298.15 K)

## C7H9F5S (±0.2 kcal/mol)

isomer: ΔH relative to the lowest isomer listed (kcal/mol)
FC(F)[C@@H]1CCS[C@@H](C(F)(F)F)C1: 0.0
FC(F)[C@@H]1CCS[C@H](C(F)(F)F)C1: 0.4

## C11H12ClN (±0.6 kcal/mol)

CC(C)c1cc2cccc(Cl)c2[nH]1: 0.0
CC(C)c1ccc2c(Cl)c[nH]c2c1: 4.4
C=C(/C=C/c1ccc(N)cc1)CCl: 25.9
Nc1ccc(C2=C[C@@H](CCl)C2)cc1: 33.5
ClC/N=C/C=C/Cc1ccccc1: 33.8
C=C(C)[C@@H]1N[C@H]1c1ccc(Cl)cc1: 42.8
ClC/C=C/[C@@H]1C[C@H]1c1ccncc1: 44.1
Nc1ccc(CC=C=CCCl)cc1: 44.5
C#Cc1cc(C(C)(C)C)cc(Cl)n1: 45.5
C#CC[C@@H](N)Cc1ccc(Cl)cc1: 46.9
CN(C)C=C=Cc1ccc(Cl)cc1: 54.3
CN(C)CC#Cc1ccc(Cl)cc1: 57.9